# Computed conformers (isolated molecules, atoms numbered as in the SMILES, hydrogens last, machine-learned potential, ±0.1 kcal/mol)

## C[C@H](c1ccc(CC[C@@H](O)C(N)=O)nn1)C1CC1

conformer: shape, energy above the lowest (kcal/mol)
1: C1-C2-C3-C4 -61°; C5-C6-C7-C8 96°; C6-C7-C8-C9 52°; C7-C8-C9-O10 49°; C8-C9-O10-H30 -78°; hydrogen bond O10-H···N14 2.01 Å, 0.00
2: C1-C2-C3-C4 122°; C5-C6-C7-C8 141°; C6-C7-C8-C9 87°; C7-C8-C9-O10 -73°; C8-C9-O10-H30 24°; hydrogen bond O10-H···N14 1.79 Å, 0.25
3: C1-C2-C3-C4 139°; C5-C6-C7-C8 -95°; C6-C7-C8-C9 -54°; C7-C8-C9-O10 -45°; C8-C9-O10-H30 67°; hydrogen bond O10-H···N14 1.98 Å, 0.67
4: C1-C2-C3-C4 121°; C5-C6-C7-C8 -145°; C6-C7-C8-C9 -87°; C7-C8-C9-O10 75°; C8-C9-O10-H30 -25°; hydrogen bond O10-H···N14 1.80 Å, 0.76
5: C1-C2-C3-C4 130°; C5-C6-C7-C8 -130°; C6-C7-C8-C9 -135°; C7-C8-C9-O10 -65°; C8-C9-O10-H30 150°; hydrogen bond O10-H···O13 2.02 Å; hydrogen bond N12-H···N14 2.09 Å, 2.06

## Cc1ccc(C[C@H](Br)[Si](C)(C)C)cc1

1: C4-C5-C6-C7 -115°; C5-C6-C7-Br8 -177°; C6-C7-Si9-C10 48°, 0.00
2: C4-C5-C6-C7 -115°; C5-C6-C7-Br8 -177°; C6-C7-Si9-C10 48°, 0.03
3: C4-C5-C6-C7 105°; C5-C6-C7-Br8 -63°; C6-C7-Si9-C10 -177°, 0.55
4: C4-C5-C6-C7 -76°; C5-C6-C7-Br8 76°; C6-C7-Si9-C10 -54°, 0.83

## CC(=O)NCCCCCOC(C)=O

1: C1-C2-N4-C5 178°; C2-N4-C5-C6 -82°; N4-C5-C6-C7 -61°; C5-C6-C7-C8 -65°; C6-C7-C8-C9 96°; hydrogen bond N4-H···O13 1.99 Å, 0.00
2: C1-C2-N4-C5 179°; C2-N4-C5-C6 -102°; N4-C5-C6-C7 63°; C5-C6-C7-C8 63°; C6-C7-C8-C9 67°, 1.90
3: C1-C2-N4-C5 178°; C2-N4-C5-C6 -82°; N4-C5-C6-C7 -63°; C5-C6-C7-C8 -178°; C6-C7-C8-C9 -178°, 2.08
4: C1-C2-N4-C5 -179°; C2-N4-C5-C6 83°; N4-C5-C6-C7 -178°; C5-C6-C7-C8 -180°; C6-C7-C8-C9 179°, 2.28
5: C1-C2-N4-C5 177°; C2-N4-C5-C6 -101°; N4-C5-C6-C7 64°; C5-C6-C7-C8 -176°; C6-C7-C8-C9 -59°, 2.32

## C#C[C@H]1C[C@H]2CNC[C@H](CO)[C@@]2(N[C@@H]2OCCCS2)C[C@H]1Cl

1: C8-C9-C10-O11 -69°; C9-C10-O11-H36 43°; C9-C12-N13-C14 61°; C12-N13-C14-O15 -144°; hydrogen bond O11-H···N7 2.03 Å, 0.00
2: C8-C9-C10-O11 66°; C9-C10-O11-H36 -177°; C9-C12-N13-C14 -67°; C12-N13-C14-O15 -100°, 3.29
3: C8-C9-C10-O11 173°; C9-C10-O11-H36 -50°; C9-C12-N13-C14 -80°; C12-N13-C14-O15 -82°, 4.06
4: C8-C9-C10-O11 -74°; C9-C10-O11-H36 56°; C9-C12-N13-C14 -77°; C12-N13-C14-O15 -112°; hydrogen bond N13-H···O11 2.21 Å, 4.74
5: C8-C9-C10-O11 57°; C9-C10-O11-H36 -177°; C9-C12-N13-C14 177°; C12-N13-C14-O15 -81°; hydrogen bond N13-H···N7 2.18 Å, 4.96